## Conformers (computed, gas phase, atoms numbered as in the SMILES, hydrogens last, machine-learned potential, ±0.4 kJ/mol)

### CN(C)CC(=S)N(C)C

conformer: shape | relative energy (kJ/mol)
1: C1-N2-C4-C5 -63°; N2-C4-C5-S6 117°; C4-C5-N7-C8 -5° | 0.0
2: C1-N2-C4-C5 -66°; N2-C4-C5-S6 -90°; C4-C5-N7-C8 16° | 16.2
3: C1-N2-C4-C5 -169°; N2-C4-C5-S6 73°; C4-C5-N7-C8 -175° | 23.0

### CN(C)CC(=S)c1ccc(C#N)cc1

1: C1-N2-C4-C5 -64°; N2-C4-C5-S6 131°; C4-C5-C7-C8 -18° | 0.0
2: C1-N2-C4-C5 66°; N2-C4-C5-S6 -120°; C4-C5-C7-C8 3° | 0.6

### CN(C)CC(=S)c1ccc(C(F)(F)F)cc1

1: C1-N2-C4-C5 64°; N2-C4-C5-S6 -132°; C4-C5-C7-C8 -160°; C9-C10-C11-F12 -144° | 0.0
2: C1-N2-C4-C5 -173°; N2-C4-C5-S6 -127°; C4-C5-C7-C8 -166°; C9-C10-C11-F12 18° | 0.1
3: C1-N2-C4-C5 69°; N2-C4-C5-S6 -111°; C4-C5-C7-C8 -11°; C9-C10-C11-F12 -51° | 1.3
4: C1-N2-C4-C5 63°; N2-C4-C5-S6 -95°; C4-C5-C7-C8 -145°; C9-C10-C11-F12 -148° | 8.9

### COC(=O)C(=S)CC(C)=O

1: C1-O2-C3-O4 2°; O2-C3-C5-S6 -35°; C3-C5-C7-C8 -62°; C5-C7-C8-C9 -179° | 0.0
2: C1-O2-C3-O4 2°; O2-C3-C5-S6 -37°; C3-C5-C7-C8 -63°; C5-C7-C8-C9 -174° | 0.1
3: C1-O2-C3-O4 3°; O2-C3-C5-S6 -149°; C3-C5-C7-C8 58°; C5-C7-C8-C9 175° | 6.4
4: C1-O2-C3-O4 -1°; O2-C3-C5-S6 102°; C3-C5-C7-C8 -55°; C5-C7-C8-C9 -72° | 11.6